## Bond dissociation enthalpies (calculated, isolated molecules, 298.15 K, ±0.5 kcal/mol)

### NCCOC(=O)NCCO

bond: radicals formed | bond dissociation enthalpy (kcal/mol)
C-C: [CH2]NC(=O)OCCN + [CH2]O | 84.0
C-C: [CH2]N + [CH2]OC(=O)NCCO | 84.7
C-N: [NH2] + [CH2]COC(=O)NCCO | 88.5
C-O: [CH2]CN + [O]C(=O)NCCO | 92.2
C-H: N[CH]COC(=O)NCCO + [H] | 92.6
C-H: NCCOC(=O)NC[CH]O + [H] | 95.0
C-H: NCCOC(=O)N[CH]CO + [H] | 95.3
C-O: [CH2]CNC(=O)OCCN + [OH] | 98.1
C-N: [NH]C(=O)OCCN + [CH2]CO | 99.6
C-H: NC[CH]OC(=O)NCCO + [H] | 100.9
C-O: NCC[O] + O=[C]NCCO | 101.3
N-H: [NH]CCOC(=O)NCCO + [H] | 102.5
C-N: NCCO[C]=O + [NH]CCO | 102.8
N-H: NCCOC(=O)[N]CCO + [H] | 106.8
O-H: NCCOC(=O)NCC[O] + [H] | 108.0

### NCCOC(=O)NCO

C-C: [CH2]N + [CH2]OC(=O)NCO | 82.9
C-N: [NH2] + [CH2]COC(=O)NCO | 86.9
C-H: N[CH]COC(=O)NCO + [H] | 91.4
C-O: [CH2]CN + [O]C(=O)NCO | 91.7
C-O: [CH2]NC(=O)OCCN + [OH] | 93.5
C-H: NCCOC(=O)N[CH]O + [H] | 94.6
C-H: NC[CH]OC(=O)NCO + [H] | 98.2
C-N: [NH]C(=O)OCCN + [CH2]O | 98.4
C-O: NCC[O] + O=[C]NCO | 100.7
N-H: [NH]CCOC(=O)NCO + [H] | 100.9
C-N: NCCO[C]=O + [NH]CO | 102.5
O-H: NCCOC(=O)NC[O] + [H] | 107.6
N-H: NCCOC(=O)[N]CO + [H] | 108.8

### NCNC(=O)OCCc1ccccc1

C-C: [CH2]OC(=O)NCN + [CH2]c1ccccc1 | 77.9
C-N: [NH2] + [CH2]NC(=O)OCCc1ccccc1 | 83.5
C-H: NCNC(=O)OC[CH]c1ccccc1 + [H] | 89.5
C-O: NCNC([O])=O + [CH2]Cc1ccccc1 | 91.0
C-H: N[CH]NC(=O)OCCc1ccccc1 + [H] | 92.8
C-N: [CH2]N + [NH]C(=O)OCCc1ccccc1 | 92.9
C-H: NCNC(=O)O[CH]Cc1ccccc1 + [H] | 98.9
C-O: NCN[C]=O + [O]CCc1ccccc1 | 100.0
C-N: [NH]CN + O=[C]OCCc1ccccc1 | 102.3
N-H: [NH]CNC(=O)OCCc1ccccc1 + [H] | 102.4
C-C: [CH2]COC(=O)NCN + [c]1ccccc1 | 104.2
N-H: NC[N]C(=O)OCCc1ccccc1 + [H] | 109.0
C-H: NCNC(=O)OCCc1[c]cccc1 + [H] | 112.5
C-H: NCNC(=O)OCCc1c[c]ccc1 + [H] | 112.5
C-H: NCNC(=O)OCCc1cc[c]cc1 + [H] | 112.9

### NCNC(=O)OCCl

C-Cl: [CH2]OC(=O)NCN + [Cl] | 83.1
C-N: [NH2] + [CH2]NC(=O)OCCl | 85.4
C-O: NCNC([O])=O + [CH2]Cl | 87.5
C-N: [CH2]N + [NH]C(=O)OCCl | 94.4
C-H: N[CH]NC(=O)OCCl + [H] | 94.4
C-O: NCN[C]=O + [O]CCl | 96.8
C-H: NCNC(=O)O[CH]Cl + [H] | 98.8
N-H: [NH]CNC(=O)OCCl + [H] | 103.3
C-N: [NH]CN + O=[C]OCCl | 104.0
N-H: NC[N]C(=O)OCCl + [H] | 109.9